Calculated positions (Å), relaxed molecules. Atoms in the order of the SMILES, hydrogens last

{"atoms": ["C", "S", "O", "O", "O", "C", "C", "C", "C", "C", "N", "H", "H", "H", "H", "H", "H", "H"],
 "positions": [[2.339, 1.259, -1.15], [2.171, 0.579, 0.457], [2.997, 1.299, 1.357], [2.212, -0.84, 0.384], [0.674, 1.018, 0.862], [-0.385, 0.209, 0.479], [-1.189, -0.296, 1.492], [-2.278, -1.06, 1.109], [-2.502, -1.285, -0.245], [-1.625, -0.729, -1.161], [-0.573, 0.022, -0.809], [1.593, 0.798, -1.79], [2.196, 2.333, -1.079], [3.349, 1.026, -1.477], [-0.95, -0.092, 2.524], [-2.937, -1.48, 1.855], [-3.335, -1.882, -0.585], [-1.76, -0.881, -2.223]]}

SMILES: CS(=O)(=O)Oc1ccccn1


{"atoms": ["C", "S", "O", "O", "C", "C", "O", "C", "O", "C", "C", "C", "C", "C", "C", "H", "H", "H", "H", "H", "H", "H", "H", "H", "H", "H", "H"],
 "positions": [[-2.663, -0.173, 3.121], [-2.089, 1.15, 2.111], [-0.906, 1.695, 2.733], [-3.186, 2.01, 1.801], [-1.558, 0.344, 0.61], [-0.275, -0.422, 0.88], [-0.303, -1.532, 1.36], [1.035, 0.274, 0.52], [0.932, 1.671, 0.603], [1.373, -0.123, -0.9], [1.75, -1.438, -1.171], [2.033, -1.83, -2.472], [1.94, -0.91, -3.513], [1.564, 0.401, -3.244], [1.277, 0.796, -1.94], [-2.879, 0.274, 4.089], [-3.566, -0.583, 2.678], [-1.883, -0.925, 3.203], [-1.416, 1.154, -0.104], [-2.35, -0.329, 0.291], [1.793, -0.123, 1.2], [0.576, 1.899, 1.473], [1.816, -2.154, -0.361], [2.329, -2.849, -2.674], [2.164, -1.213, -4.526], [1.495, 1.119, -4.048], [0.999, 1.816, -1.722]]}

SMILES: CS(=O)(=O)CC(=O)[C@H](O)c1ccccc1